Conformers, computed (isolated molecules, atoms numbered as in the SMILES, hydrogens last, machine-learned potential, ±0.1 kcal/mol):

**C=COC(=O)Cc1ccc(C)cc1**

conformer: shape | ΔE (kcal/mol)
1: C1-C2-O3-C4 179°; C2-O3-C4-O5 -2°; O3-C4-C6-C7 -81°; C4-C6-C7-C8 101° | 0.00
2: C1-C2-O3-C4 -179°; C2-O3-C4-O5 -2°; O3-C4-C6-C7 -80°; C4-C6-C7-C8 -77° | 0.02
3: C1-C2-O3-C4 179°; C2-O3-C4-O5 -3°; O3-C4-C6-C7 -81°; C4-C6-C7-C8 101° | 0.03
4: C1-C2-O3-C4 180°; C2-O3-C4-O5 0°; O3-C4-C6-C7 -179°; C4-C6-C7-C8 -90° | 0.58
5: C1-C2-O3-C4 1°; C2-O3-C4-O5 -3°; O3-C4-C6-C7 -78°; C4-C6-C7-C8 -76° | 3.12

**CC[N@]1[C@H]2N(/C=N/c3ccccc3)CN[C@@H]3CCCC[C@@]321**

1: C1-C2-N3-C4 -93°; C4-N5-C6-N7 162°; C6-N7-C8-C9 -44° | 0.00
2: C1-C2-N3-C4 157°; C4-N5-C6-N7 161°; C6-N7-C8-C9 139° | 0.15
3: C1-C2-N3-C4 158°; C4-N5-C6-N7 166°; C6-N7-C8-C9 -136° | 0.38
4: C1-C2-N3-C4 153°; C4-N5-C6-N7 170°; C6-N7-C8-C9 137° | 0.81

**CC[N@]1[C@@H]2N(/C=N/c3ccccc3)CN[C@H]3CCCC[C@@]231**

1: C1-C2-N3-C4 -93°; C4-N5-C6-N7 172°; C6-N7-C8-C9 -44°; N15 on C16 equatorial; N3 on C21 equatorial; C4 on C21 axial | 0.00
2: C1-C2-N3-C4 -98°; C4-N5-C6-N7 -176°; C6-N7-C8-C9 138° | 0.49
3: C1-C2-N3-C4 154°; C4-N5-C6-N7 -169°; C6-N7-C8-C9 44° | 0.52
4: C1-C2-N3-C4 151°; C4-N5-C6-N7 177°; C6-N7-C8-C9 -42° | 0.87

**C#CCC[S@](C)=O**

1: C2-C3-C4-S5 -179°; C3-C4-S5-C6 173° | 0.00
2: C2-C3-C4-S5 70°; C3-C4-S5-C6 173° | 0.15
3: C2-C3-C4-S5 -93°; C3-C4-S5-C6 66° | 0.49
4: C2-C3-C4-S5 169°; C3-C4-S5-C6 70° | 0.59
5: C2-C3-C4-S5 73°; C3-C4-S5-C6 -90° | 1.48

15
C#CCC[S@](C)=O conformer 1, 0.00 kcal/mol
C -1.501 3.088 0.926
C -0.880 2.318 0.238
C -0.139 1.357 -0.574
C -0.203 -0.043 0.030
S 0.758 -1.166 -1.007
C 0.630 -2.585 0.085
O 2.162 -0.695 -0.942
H -2.040 3.779 1.524
H -0.549 1.343 -1.586
H 0.905 1.660 -0.652
H -1.227 -0.414 0.072
H 0.237 -0.057 1.028
H 1.062 -2.322 1.049
H -0.415 -2.873 0.185
H 1.198 -3.389 -0.374

15
C#CCC[S@](C)=O conformer 2, 0.15 kcal/mol
C -0.486 2.212 2.304
C 0.095 1.229 1.919
C 0.771 0.028 1.433
C 0.011 -0.649 0.296
S 0.095 0.384 -1.188
C -0.674 -0.816 -2.279
O 1.531 0.439 -1.555
H -0.985 3.084 2.646
H 1.772 0.283 1.081
H 0.885 -0.679 2.254
H -1.039 -0.801 0.547
H 0.479 -1.599 0.037
H -0.079 -1.728 -2.272
H -1.695 -1.007 -1.949
H -0.680 -0.381 -3.274

15
C#CCC[S@](C)=O conformer 3, 0.49 kcal/mol
C -1.147 -2.356 -0.223
C -0.263 -1.596 -0.530
C 0.828 -0.689 -0.879
C 1.324 0.153 0.298
S 0.517 1.774 0.414
C -1.151 1.230 0.793
O 0.476 2.310 -0.970
H -1.928 -3.027 0.034
H 1.657 -1.280 -1.267
H 0.521 -0.011 -1.680
H 2.372 0.414 0.154
H 1.220 -0.352 1.258
H -1.742 2.136 0.900
H -1.152 0.667 1.724
H -1.532 0.626 -0.026

15
C#CCC[S@](C)=O conformer 4, 0.59 kcal/mol
C 2.044 -0.742 -2.663
C 1.142 -0.492 -1.904
C 0.075 -0.176 -0.958
C 0.624 0.577 0.249
S -0.688 1.265 1.295
C -1.316 -0.284 1.955
O -1.728 1.790 0.377
H 2.830 -0.963 -3.341
H -0.685 0.443 -1.438
H -0.410 -1.101 -0.649
H 1.198 1.443 -0.079
H 1.266 -0.042 0.876
H -0.535 -0.773 2.535
H -1.666 -0.919 1.144
H -2.150 -0.023 2.601

**N#CCCC(=S)CF**

1: C2-C3-C4-C5 56°; C3-C4-C5-S6 -121°; C4-C5-C7-F8 27° | 0.00
2: C2-C3-C4-C5 180°; C3-C4-C5-S6 106°; C4-C5-C7-F8 -9° | 0.32
3: C2-C3-C4-C5 -72°; C3-C4-C5-S6 -156°; C4-C5-C7-F8 -62° | 3.24

14
N#CCCC(=S)CF conformer 1, 0.00 kcal/mol
N -1.286 -2.645 0.397
C -0.405 -2.009 0.005
C 0.689 -1.162 -0.473
C 0.176 0.157 -1.073
C -0.683 0.934 -0.117
S -2.218 1.337 -0.422
C -0.074 1.274 1.218
F 1.310 1.351 1.128
H 1.365 -0.968 0.357
H 1.247 -1.710 -1.231
H 1.048 0.761 -1.329
H -0.398 -0.034 -1.976
H -0.451 2.226 1.580
H -0.319 0.488 1.935

14
N#CCCC(=S)CF conformer 2, 0.32 kcal/mol
N -0.079 -2.376 2.840
C 0.051 -1.457 2.152
C 0.218 -0.313 1.258
C 0.321 -0.769 -0.208
C 0.491 0.420 -1.107
S 1.891 0.815 -1.816
C -0.706 1.316 -1.305
F -1.853 0.764 -0.758
H 1.123 0.222 1.544
H -0.631 0.356 1.392
H -0.591 -1.303 -0.474
H 1.174 -1.431 -0.330
H -0.878 1.478 -2.367
H -0.532 2.277 -0.822

14
N#CCCC(=S)CF conformer 3, 3.24 kcal/mol
N -0.573 0.277 -2.743
C -0.919 0.415 -1.649
C -1.297 0.626 -0.252
C -0.088 0.939 0.642
C 0.879 -0.182 0.955
S 1.808 -0.127 2.280
C 1.037 -1.315 -0.028
F -0.177 -1.979 -0.161
H -1.839 -0.247 0.102
H -1.975 1.478 -0.221
H 0.496 1.732 0.168
H -0.444 1.342 1.588
H 1.316 -0.936 -1.013
H 1.775 -2.024 0.333

**Cc1ccnnc1CCCC1(C(=O)Oc2ncccn2)CCCC1**

1: N6-C7-C8-C9 -77°; C7-C8-C9-C10 -71°; C8-C9-C10-C11 176°; C9-C10-C11-C12 -63°; C10-C11-C12-O13 107° | 0.00
2: N6-C7-C8-C9 -92°; C7-C8-C9-C10 -177°; C8-C9-C10-C11 173°; C9-C10-C11-C12 -67°; C10-C11-C12-O13 -17° | 0.41
3: N6-C7-C8-C9 94°; C7-C8-C9-C10 -68°; C8-C9-C10-C11 176°; C9-C10-C11-C12 57°; C10-C11-C12-O13 -127° | 0.50
4: N6-C7-C8-C9 -94°; C7-C8-C9-C10 -178°; C8-C9-C10-C11 178°; C9-C10-C11-C12 58°; C10-C11-C12-O13 -124° | 1.09
5: N6-C7-C8-C9 -95°; C7-C8-C9-C10 -178°; C8-C9-C10-C11 171°; C9-C10-C11-C12 -61°; C10-C11-C12-O13 -73° | 1.20